Bond strengths, calculated (gas phase, 298.15 K, ±2 kJ/mol):

**O=[N+]([O-])C=C(S)C1CC1**

bond,radicals formed,bond dissociation enthalpy (kJ/mol)
C-N,O=[N+][O-] + [CH]=C(S)C1CC1,303
S-H,O=[N+]([O-])C=C([S])C1CC1 + [H],346
C-S,O=[N+]([O-])C=[C]C1CC1 + [SH],355
C-H,O=[N+]([O-])C=C(S)[C]1CC1 + [H],404
C-C,O=[N+]([O-])C=[C]S + [CH]1CC1,452
C-H,O=[N+]([O-])C=C(S)C1[CH]C1 + [H],455
C-H,O=[N+]([O-])[C]=C(S)C1CC1 + [H],483

**COCC1CCOC1=O**

bond,radicals formed,bond dissociation enthalpy (kJ/mol)
C-C,[CH2]OC + O=C1[CH]CCO1,344
C-O,[CH3] + [O]CC1CCOC1=O,353
C-O,C[O] + [CH2]C1CCOC1=O,362
C-H,COC[C]1CCOC1=O + [H],389
C-H,CO[CH]C1CCOC1=O + [H],400
C-H,[CH2]OCC1CCOC1=O + [H],404
C-H,COCC1C[CH]OC1=O + [H],406
C-H,COCC1[CH]COC1=O + [H],415

**CC(=O)NCC(C)Br**

bond,radicals formed,bond dissociation enthalpy (kJ/mol)
C-Br,C[CH]CNC(C)=O + [Br],306
C-C,[CH2]NC(C)=O + C[CH]Br,353
C-C,[CH3] + CC(Br)CN[C]=O,373
C-H,CC(=O)N[CH]C(C)Br + [H],382
C-C,CC(=O)NC[CH]Br + [CH3],384
C-N,CC([NH])=O + [CH2]C(C)Br,398
C-N,C[C]=O + CC(Br)C[NH],408
C-H,C[C](Br)CNC(C)=O + [H],412
C-H,[CH2]C(=O)NCC(C)Br + [H],412
C-H,[CH2]C(Br)CNC(C)=O + [H],419
N-H,CC(=O)[N]CC(C)Br + [H],456

**CC(CC#N)C(F)(F)F**

bond,radicals formed,bond dissociation enthalpy (kJ/mol)
C-C,C[CH]C(F)(F)F + [CH2]C#N,346
C-C,[CH3] + N#CC[CH]C(F)(F)F,393
C-H,CC([CH]C#N)C(F)(F)F + [H],394
C-C,C[CH]CC#N + F[C](F)F,417
C-H,C[C](CC#N)C(F)(F)F + [H],421
C-H,[CH2]C(CC#N)C(F)(F)F + [H],432
C-C,[CH2]C(C)C(F)(F)F + [C]#N,504
C-F,CC(CC#N)[C](F)F + [F],533

**CC(=O)OCC(=N)CN**

bond,radicals formed,bond dissociation enthalpy (kJ/mol)
C-H,CC(=O)OCC(=N)[CH]N + [H],325
C-N,[CH2]C(=N)COC(C)=O + [NH2],326
C-O,CC([O])=O + [CH2]C(=N)CN,330
C-C,CC(=O)OC[C]=N + [CH2]N,346
C-C,[CH2]OC(C)=O + N=[C]CN,364
C-H,CC(=O)O[CH]C(=N)CN + [H],370
N-H,CC(=O)OCC(=[N])CN + [H],389
C-C,[CH3] + N=C(CN)CO[C]=O,399
C-H,[CH2]C(=O)OCC(=N)CN + [H],412
C-O,C[C]=O + N=C(CN)C[O],416
N-H,CC(=O)OCC(=N)C[NH] + [H],419

**C=Cc1ncco1**

bond,radicals formed,bond dissociation enthalpy (kJ/mol)
C-H,C=[C]c1ncco1 + [H],450
C-H,[CH]=Cc1ncco1 + [H],473
C-H,C=Cc1n[c]co1 + [H],496
C-H,C=Cc1nc[c]o1 + [H],505
C-C,[CH]=C + [c]1ncco1,523